Calculated conformers (isolated molecules, atoms numbered as in the SMILES, hydrogens last, from a machine-learned potential, ±0.4 kJ/mol)

CN(Cc1ccco1)C(=O)Cc1cccs1

| conformer | shape | energy above the lowest (kJ/mol) |
| --- | --- | --- |
| 1 | C1-N2-C3-C4 78°; N2-C3-C4-C5 93°; C1-N2-C9-O10 -167°; N2-C9-C11-C12 -75°; C9-C11-C12-C13 135° | 0.0 |
| 2 | C1-N2-C3-C4 -87°; N2-C3-C4-C5 -9°; C1-N2-C9-O10 -3°; N2-C9-C11-C12 79°; C9-C11-C12-C13 37° | 1.7 |
| 3 | C1-N2-C3-C4 72°; N2-C3-C4-C5 19°; C1-N2-C9-O10 1°; N2-C9-C11-C12 78°; C9-C11-C12-C13 -121° | 1.9 |
| 4 | C1-N2-C3-C4 80°; N2-C3-C4-C5 99°; C1-N2-C9-O10 -172°; N2-C9-C11-C12 76°; C9-C11-C12-C13 35° | 2.4 |
| 5 | C1-N2-C3-C4 -76°; N2-C3-C4-C5 -13°; C1-N2-C9-O10 178°; N2-C9-C11-C12 81°; C9-C11-C12-C13 36° | 2.6 |

CN(Cc1cccs1)C(=O)CC#N

| conformer | shape | energy above the lowest (kJ/mol) |
| --- | --- | --- |
| 1 | C1-N2-C3-C4 79°; N2-C3-C4-C5 -110°; C1-N2-C9-O10 -169°; N2-C9-C11-C12 55° | 0.0 |
| 2 | C1-N2-C3-C4 82°; N2-C3-C4-C5 78°; C1-N2-C9-O10 -170°; N2-C9-C11-C12 57° | 1.4 |
| 3 | C1-N2-C3-C4 77°; N2-C3-C4-C5 79°; C1-N2-C9-O10 -169°; N2-C9-C11-C12 -69° | 1.7 |
| 4 | C1-N2-C3-C4 -66°; N2-C3-C4-C5 126°; C1-N2-C9-O10 -3°; N2-C9-C11-C12 62° | 3.2 |

CN(Cc1cccs1)C(=O)CC1CC1

| conformer | shape | energy above the lowest (kJ/mol) |
| --- | --- | --- |
| 1 | C1-N2-C3-C4 72°; N2-C3-C4-C5 -111°; C1-N2-C9-O10 -166°; N2-C9-C11-C12 -83°; C9-C11-C12-C13 -71° | 0.0 |
| 2 | C1-N2-C3-C4 78°; N2-C3-C4-C5 80°; C1-N2-C9-O10 -168°; N2-C9-C11-C12 -82°; C9-C11-C12-C13 -73° | 1.5 |
| 3 | C1-N2-C3-C4 75°; N2-C3-C4-C5 83°; C1-N2-C9-O10 -165°; N2-C9-C11-C12 173°; C9-C11-C12-C13 -88° | 2.8 |
| 4 | C1-N2-C3-C4 74°; N2-C3-C4-C5 78°; C1-N2-C9-O10 -164°; N2-C9-C11-C12 168°; C9-C11-C12-C13 -88° | 2.8 |
| 5 | C1-N2-C3-C4 72°; N2-C3-C4-C5 74°; C1-N2-C9-O10 -166°; N2-C9-C11-C12 -180°; C9-C11-C12-C13 88° | 2.8 |